## Conformers (computed, gas phase, atoms numbered as in the SMILES, hydrogens last, from a machine-learned potential, ±0.4 kJ/mol)

### C=C[C@@H](CCl)C[C@H](C=C)c1ccc(N)cc1

conformer  shape                                                                                         relative energy (kJ/mol)
1          C1-C2-C3-C4 116°; C2-C3-C4-Cl5 -174°; C2-C3-C6-C7 64°; C3-C6-C7-C8 -180°; C6-C7-C8-C9 115°    0.00
2          C1-C2-C3-C4 117°; C2-C3-C4-Cl5 64°; C2-C3-C6-C7 65°; C3-C6-C7-C8 -178°; C6-C7-C8-C9 114°      1.79
3          C1-C2-C3-C4 119°; C2-C3-C4-Cl5 68°; C2-C3-C6-C7 -179°; C3-C6-C7-C8 -56°; C6-C7-C8-C9 123°     4.62
4          C1-C2-C3-C4 120°; C2-C3-C4-Cl5 -177°; C2-C3-C6-C7 -78°; C3-C6-C7-C8 -171°; C6-C7-C8-C9 -131°  7.42
5          C1-C2-C3-C4 -3°; C2-C3-C4-Cl5 74°; C2-C3-C6-C7 176°; C3-C6-C7-C8 -57°; C6-C7-C8-C9 121°       8.19

### CO[C@@](O)(CO)CC(=O)O

conformer  shape                                                                                                                                                       relative energy (kJ/mol)
1          C1-O2-C3-O4 54°; O2-C3-O4-H14 78°; O2-C3-C5-O6 -67°; C3-C5-O6-H17 67°; O2-C3-C7-C8 -52°; hydrogen bond O4-H···O6 2.14 Å                                     0.00
2          C1-O2-C3-O4 59°; O2-C3-O4-H14 77°; O2-C3-C5-O6 -66°; C3-C5-O6-H17 67°; O2-C3-C7-C8 -173°; hydrogen bond O4-H···O6 2.15 Å; hydrogen bond O10-H···O4 1.85 Å   3.57
3          C1-O2-C3-O4 -56°; O2-C3-O4-H14 -73°; O2-C3-C5-O6 178°; C3-C5-O6-H17 56°; O2-C3-C7-C8 53°                                                                    5.36
4          C1-O2-C3-O4 -171°; O2-C3-O4-H14 -75°; O2-C3-C5-O6 -172°; C3-C5-O6-H17 53°; O2-C3-C7-C8 58°; hydrogen bond O4-H···O9 1.94 Å                                  9.84
5          C1-O2-C3-O4 -160°; O2-C3-O4-H14 -66°; O2-C3-C5-O6 -54°; C3-C5-O6-H17 -42°; O2-C3-C7-C8 56°; hydrogen bond O4-H···O9 1.98 Å; hydrogen bond O6-H···O4 2.28 Å  12.07

### N#Cc1cocc1C(=O)O

conformer  shape                                 relative energy (kJ/mol)
1          C6-C7-C8-O9 0°; C7-C8-O10-H13 180°    0.00
2          C6-C7-C8-O9 0°; C7-C8-O10-H13 0°      15.65
3          C6-C7-C8-O9 -156°; C7-C8-O10-H13 11°  30.90

### FC(F)(F)OCCOc1ncsn1

conformer  shape                                                                                        relative energy (kJ/mol)
1          F1-C2-O5-C6 60°; C2-O5-C6-C7 -177°; O5-C6-C7-O8 71°; C6-C7-O8-C9 -179°; C7-O8-C9-N10 180°    0.00
2          F1-C2-O5-C6 60°; C2-O5-C6-C7 -180°; O5-C6-C7-O8 177°; C6-C7-O8-C9 82°; C7-O8-C9-N10 179°     2.77
3          F1-C2-O5-C6 57°; C2-O5-C6-C7 -102°; O5-C6-C7-O8 -167°; C6-C7-O8-C9 -80°; C7-O8-C9-N10 -178°  4.31
4          F1-C2-O5-C6 177°; C2-O5-C6-C7 -102°; O5-C6-C7-O8 -179°; C6-C7-O8-C9 82°; C7-O8-C9-N10 179°   4.74
5          F1-C2-O5-C6 -179°; C2-O5-C6-C7 -173°; O5-C6-C7-O8 66°; C6-C7-O8-C9 80°; C7-O8-C9-N10 -1°     6.21

### CC#CCC(=O)C(=O)CC(=O)OC

conformer  shape                                                                                          relative energy (kJ/mol)
1          C3-C4-C5-O6 4°; C4-C5-C7-O8 28°; C5-C7-C9-C10 63°; C7-C9-C10-O11 8°; C9-C10-O12-C13 -179°      0.00
2          C3-C4-C5-O6 3°; C4-C5-C7-O8 24°; C5-C7-C9-C10 62°; C7-C9-C10-O11 11°; C9-C10-O12-C13 -179°     0.06
3          C3-C4-C5-O6 -6°; C4-C5-C7-O8 -28°; C5-C7-C9-C10 -63°; C7-C9-C10-O11 -7°; C9-C10-O12-C13 179°   0.11
4          C3-C4-C5-O6 -2°; C4-C5-C7-O8 11°; C5-C7-C9-C10 59°; C7-C9-C10-O11 -159°; C9-C10-O12-C13 -179°  3.05
5          C3-C4-C5-O6 -1°; C4-C5-C7-O8 13°; C5-C7-C9-C10 61°; C7-C9-C10-O11 -162°; C9-C10-O12-C13 -179°  3.08

### N#C[C@@](O)(CCC(=O)O)C1CC1

conformer  shape                                                                                                                      relative energy (kJ/mol)
1          C2-C3-O4-H13 91°; C2-C3-C5-C6 -175°; C3-C5-C6-C7 82°; C5-C6-C7-O8 -3°; C6-C7-O9-H18 -180°; hydrogen bond O4-H···O8 1.96 Å  0.00
2          C2-C3-O4-H13 -51°; C2-C3-C5-C6 -59°; C3-C5-C6-C7 178°; C5-C6-C7-O8 -4°; C6-C7-O9-H18 179°                                  5.51
3          C2-C3-O4-H13 -71°; C2-C3-C5-C6 -178°; C3-C5-C6-C7 176°; C5-C6-C7-O8 3°; C6-C7-O9-H18 -180°                                 5.55
4          C2-C3-O4-H13 49°; C2-C3-C5-C6 -180°; C3-C5-C6-C7 -85°; C5-C6-C7-O8 -22°; C6-C7-O9-H18 177°                                 7.01
5          C2-C3-O4-H13 51°; C2-C3-C5-C6 180°; C3-C5-C6-C7 175°; C5-C6-C7-O8 1°; C6-C7-O9-H18 -180°                                   9.74